Distorted molecules: calculated positions (Å) and forces (eV/Å, ±0.009); atoms in the order of the SMILES, hydrogens last

# CSC/N=C\OC(F)(F)F

Energy above the relaxed shape: 0.981 eV

atom x y z Fx Fy Fz
C1 -0.048 1.483 -2.665 -2.650 2.514 -0.100
S2 -0.798 0.010 -1.949 0.012 0.298 -0.078
C3 -1.190 0.661 -0.316 0.020 -0.034 0.033
N4 0.011 0.979 0.441 -0.040 0.053 -0.053
C5 0.529 0.091 1.153 0.046 -0.035 0.045
O6 -0.011 -1.184 1.268 -0.010 -0.024 -0.012
C7 0.664 -2.044 2.066 -0.003 -0.025 0.030
F8 0.741 -1.600 3.320 -0.004 0.005 -0.007
F9 0.022 -3.193 2.061 0.008 0.018 -0.006
F10 1.909 -2.243 1.641 -0.005 0.004 -0.011
H11 0.273 1.217 -3.669 -0.200 0.186 -0.060
H12 -0.990 2.534 -2.742 3.026 -3.210 0.216
H13 0.814 1.795 -2.082 -0.214 0.250 0.036
H14 -1.810 -0.096 0.164 0.010 -0.013 0.011
H15 -1.766 1.577 -0.430 0.013 0.004 -0.048
H16 1.434 0.256 1.723 -0.008 0.006 0.000

# CC(C)(C)[C@@](O)(C#N)C[N+](=O)[O-]

Energy above the relaxed shape: 9.928 eV

atom x y z Fx Fy Fz
C1 -1.909 -0.268 -1.027 -1.505 11.415 -3.330
C2 -0.435 0.278 -0.806 -0.975 -4.426 2.419
C3 -0.344 1.657 -0.578 -1.886 8.095 -2.627
C4 0.536 -0.292 -1.783 -8.109 -2.579 -4.001
C5 -0.076 -0.353 0.611 -3.720 3.433 -2.031
O6 -1.101 0.262 1.467 2.502 -4.437 2.952
C7 -0.182 -1.726 0.447 2.699 -15.070 1.945
N8 0.099 -3.099 0.562 -2.632 11.910 -1.213
C9 1.202 0.132 0.918 0.737 4.234 7.924
N10 1.753 -0.591 2.363 -17.908 4.931 -4.799
O11 2.784 -0.823 2.289 16.368 -4.541 2.028
O12 0.767 -0.815 3.086 1.619 -0.876 1.927
H13 -1.983 -1.236 -1.019 -0.705 -5.357 -0.325
H14 -2.894 0.387 -0.503 3.404 -2.254 -0.872
H15 -2.064 0.385 -2.229 0.087 -2.744 2.910
H16 0.561 2.254 -0.457 0.888 -1.228 -0.041
H17 -0.949 2.147 0.249 0.103 -1.224 -1.185
H18 -0.673 2.271 -1.631 0.222 -1.632 2.505
H19 0.148 0.212 -2.786 1.081 -1.750 1.437
H20 1.445 -0.103 -1.701 7.904 2.795 1.186
H21 0.628 -1.460 -1.776 -1.190 1.918 -0.506
H22 -0.774 -0.376 2.287 -1.753 2.819 -1.729
H23 1.065 1.285 1.492 0.558 -3.191 -2.358
H24 2.043 0.002 0.377 2.211 -0.238 -2.215